Bonds broken and formed, computed (gas phase, 298.15 K, bond dissociation enthalpies in kJ/mol, machine-learned potential, ±2 kJ/mol)

C=C=Cc1ccc(C#N)cc1 + Cl (hydrogen chloride) → C=C=Cc1ccc(C#N)c(Cl)c1 + [H][H] (hydrogen)
Broken: C-H in C=C=Cc1ccc(C#N)cc1 478.5, Cl-H in Cl (hydrogen chloride) 431.1
Formed: C-Cl in C=C=Cc1ccc(C#N)c(Cl)c1 403.8, H-H in [H][H] (hydrogen) 435.4
ΔH = 909.6 - 839.2 = 70.4 kJ/mol